**Computed reaction thermochemistry (isolated molecules, 298.15 K, machine-learned potential, ±0.03 eV)**

| reaction | type | reaction enthalpy (eV) | ΔG (eV) |
| --- | --- | --- | --- |
| O=Cc1nc(C(=O)O)co1 + hydroxylamine (NO) ⇌ O=C(O)c1coc(C=NO)n1 + water (O) | oxime formation | -0.687 | -0.617 |
| O=Cc1nc(CO)co1 + methane (C) ⇌ methanol (CO) + Cc1coc(C=O)n1 | exchange of groups with methane | 0.161 | 0.081 |
| O=Cc1nc(Cc2ccccc2)co1 + chlorine (ClCl) ⇌ O=Cc1nc(Cc2ccccc2Cl)co1 + hydrogen chloride (Cl) | chlorination of the aromatic ring | -1.315 | -1.276 |